Calculated positions (Å) and forces (eV/Å, ±0.009), a distorted molecule. Atoms in the order of the SMILES, hydrogens last

**O=[N+]([O-])c1ccc([C@@H](O)[C@H](O)CF)cc1**

Energy above the relaxed shape: 6.815 eV

25
positions, forces
O 2.006 4.477 -0.309 -2.731 6.295 4.830
N 2.187 3.538 -0.924 -2.614 -5.310 0.533
O 3.082 3.423 -1.631 5.093 -1.603 -4.975
C 1.294 2.298 -0.720 0.532 1.964 0.466
C 0.286 2.364 0.285 1.803 -10.535 -6.365
C -0.473 1.166 0.356 -1.366 3.629 1.819
C -0.286 0.142 -0.529 -2.318 -3.505 2.714
C -1.115 -1.080 -0.161 -5.523 1.831 -5.504
O -1.496 -1.630 -1.544 0.644 -0.901 1.591
C -0.555 -2.120 0.629 -3.058 -1.644 3.011
O -1.441 -3.295 0.775 19.631 -4.115 -15.566
C -0.509 -1.654 2.010 7.304 0.979 4.401
F -1.599 -1.323 2.706 -1.917 -0.345 -0.294
C 0.615 0.020 -1.473 3.861 9.350 2.543
C 1.583 1.272 -1.543 -5.114 -4.341 1.321
H 0.077 3.125 0.735 -2.014 8.434 5.195
H -1.428 1.104 1.031 2.183 0.221 -1.095
H -2.199 -0.730 0.160 2.343 -0.627 0.239
H -1.720 -2.577 -1.391 0.123 1.001 -0.108
H 0.421 -2.316 0.294 1.142 -1.176 -0.337
H -2.037 -3.161 1.217 -18.160 4.730 13.710
H 0.184 -0.731 2.121 -1.004 -1.133 -0.653
H 0.178 -2.416 2.692 -2.107 1.313 -1.692
H 0.852 -0.663 -2.089 0.950 -5.168 -4.017
H 2.245 1.134 -2.296 2.314 0.657 -1.765